Computed electron affinities of radicals (gas phase, 298.15 K, machine-learned potential, ±0.03 eV)

radical: anion | electron affinity (eV)
[CH2]C(=O)OC(CF)CCSC: [CH2-]C(=O)OC(CF)CCSC | 2.171
COC1CCCc2c(C=Nc3ccc([NH])cc3C(N)=O)ncnc21: COC1CCCc2c(C=Nc3ccc([NH-])cc3C(N)=O)ncnc21 | 2.723
COC1CCCc2c(C=Nc3ccc(N)cc3C([NH])=O)ncnc21: COC1CCCc2c(C=Nc3ccc(N)cc3C([NH-])=O)ncnc21 | 3.196